Proton affinities (calculated, isolated molecules, 298.15 K, ±0.6 kcal/mol):

O=C(NCCc1ccccc1)c1cccc(O)c1:

ion formed: atom | proton affinity (kcal/mol)
- Oc1cccc(C(=[OH+])NCCc2ccccc2)c1: O | 221.9
- O=C(NCCc1ccccc1)c1cccc([OH2+])c1: O | 184.2

COC(=O)C(C)CO:

- COC(=[OH+])C(C)CO: O | 208.8
- C[OH+]C(=O)C(C)CO: O | 193.6